## Effects of one substituent (computed, isolated molecules, 298.15 K, ±0.02 eV)

### Deprotonation enthalpy

substituent: molecule | product | deprotonation enthalpy (eV)
phenyl: CN(CC#N)C(=O)Cc1ccccc1 | CN([CH-]C#N)C(=O)Cc1ccccc1 | 15.393
aminomethyl: CN(CC#N)C(=O)CCN | CN([CH-]C#N)C(=O)CCN | 15.483
acetyl: CC(=O)CC(=O)N(C)CC#N | CC(=O)CC(=O)N(C)[CH-]C#N | 15.416
oxiranyl: CN(CC#N)C(=O)CC1CO1 | CN([CH-]C#N)C(=O)CC1CO1 | 15.368
cyano: CN(CC#N)C(=O)CC#N | CN([CH-]C#N)C(=O)CC#N | 15.028
nitro: CN(CC#N)C(=O)C[N+](=O)[O-] | CN([CH-]C#N)C(=O)C[N+](=O)[O-] | 14.905
H: CC(=O)N(C)CC#N | CC(=O)N(C)[CH-]C#N | 15.523
methylthio: CSCC(=O)N(C)CC#N | CSCC(=O)N(C)[CH-]C#N | 15.394

### Oxidation of the C(=O)-H group with hydrogen peroxide with OO

substituent: molecule | product | reaction enthalpy (eV)
mercapto: O=CN(CS)CCCl | O=C(O)N(CS)CCCl + O | -3.590
acetoxy: CC(=O)OCN(C=O)CCCl | CC(=O)OCN(CCCl)C(=O)O + O | -3.513
amino: NCN(C=O)CCCl | NCN(CCCl)C(=O)O + O | -3.604
H: CN(C=O)CCCl | CN(CCCl)C(=O)O + O | -3.554
aminomethyl: NCCN(C=O)CCCl | NCCN(CCCl)C(=O)O + O | -3.565
dimethylamino: CN(C)CN(C=O)CCCl | CN(C)CN(CCCl)C(=O)O + O | -3.542
methoxymethyl: COCCN(C=O)CCCl | COCCN(CCCl)C(=O)O + O | -3.588
4-fluorophenyl: O=CN(CCCl)Cc1ccc(F)cc1 | O=C(O)N(CCCl)Cc1ccc(F)cc1 + O | -3.560